Isomers (calculated, isolated molecules, 298.15 K)

**C12H16BrN3 (±1.1 kJ/mol)**

isomer: enthalpy above the lowest of these (kJ/mol)
Br[C@@H]1CCCC[C@H](/N=C/c2ncccn2)C1: 0
Br[C@@H]1CCCC[C@@H](/N=C/c2ncccn2)C1: 1
Br[C@@H]1CCCC[C@H](/N=C\c2ncccn2)C1: 7
Br[C@@H]1CCCC[C@@H](/N=C\c2ncccn2)C1: 9

**C13H16N4O3S (±1.3 kJ/mol)**

CS[C@@H]1CCO[C@@H](NC(=O)Nc2ncc3cocc3n2)C1: 0
CS[C@@H]1CCO[C@H](NC(=O)Nc2ncc3cocc3n2)C1: 4

**C13H14O2 (±1 kJ/mol)**

CC(=O)Oc1cccc(/C=C/C2CC2)c1: 0
CC(=O)Oc1cccc(/C=C\C2CC2)c1: 2

**C4H8N2O2 (±0.8 kJ/mol)**

NCCC(=O)/N=C\O: 0
NCCC(=O)/N=C/O: 13

**C9H12OS (±2 kJ/mol)**

CCc1cccc(S)c1CO: 0
CC(C)(C)c1cscc1C=O: 12
C=CCCOCc1cccs1: 123
c1csc(CCC[C@@H]2CO2)c1: 123
C#CCCOC(=S)CCC=C: 259
C#CC/C=C/[C@@H](OC=C)SC: 321

**C8H11NOS2 (±2 kJ/mol)**

NCCSC(=O)Cc1cccs1: 0
NCSSCOc1ccccc1: 24
NCCOC(=S)Cc1cccs1: 53